Isomers of C13H12N4O3S (computed, isolated molecules, 298.15 K, ±0.04 eV):

isomer,enthalpy above the lowest of these (eV)
Nc1cc(O)cc(/N=N/[C@H](/C=N\O)C(=O)c2ccsc2)c1,0.066
COC(=O)c1ccccc1C[C@H](O)C#CNc1nnns1,0.000